Geometry and vibrations (calculated, isolated molecules, Å, at the energy minimum)

CC(=O)CCO[SiH2]CCl, C5H11ClO2Si:

Vibrational wavenumbers, cm⁻¹: 26, 47, 74, 81, 122, 133, 176, 202, 285, 296, 337, 451, 471, 544, 604, 622, 727, 749, 775, 792, 818, 866, 935, 956, 965, 994, 1041, 1110, 1134, 1172, 1205, 1214, 1241, 1312, 1386, 1410, 1424, 1442, 1445, 1472, 1486, 1516, 1770, 2233, 2277, 3029, 3042, 3045, 3078, 3088, 3097, 3118, 3158, 3164
Zero-point energy: 97.4 kcal/mol
Entropy at 298.15 K (vibrations below 60 cm^-1 counted as 60): 452.7 J/(mol K)
Rotational constants (GHz): 1.316, 0.994, 0.693

20
CC(=O)CCO[SiH2]CCl C5H11ClO2Si
H -3.305 0.570 0.527
C -1.145 -1.080 0.682
H 2.965 -1.007 -1.805
H 0.777 -1.192 1.628
H -2.360 1.109 -0.857
H 0.202 -2.726 0.951
H -2.446 2.138 0.585
C -1.172 0.432 0.752
Cl 0.428 1.273 -2.388
H 2.561 1.851 -1.574
H 3.057 -0.347 0.537
C 0.251 -1.650 0.788
O 0.953 -1.435 -0.424
H -1.620 -1.416 -0.241
H 1.329 1.876 -0.299
Si 2.215 -0.435 -0.676
C 1.719 1.313 -1.141
O -0.238 1.056 1.212
C -2.407 1.112 0.234
H -1.763 -1.445 1.509

CC(=O)CO[SiH2]N, C3H9NO2Si:

Vibrational wavenumbers, cm⁻¹: 61, 96, 102, 134, 189, 230, 286, 311, 407, 430, 455, 592, 633, 747, 811, 827, 872, 892, 910, 963, 986, 988, 1097, 1185, 1248, 1291, 1391, 1410, 1473, 1481, 1488, 1580, 1785, 2248, 2267, 2983, 3046, 3059, 3118, 3165, 3607, 3712
Zero-point energy: 78.0 kcal/mol
Entropy at 298.15 K (vibrations below 60 cm^-1 counted as 60): 396.7 J/(mol K)
Rotational constants (GHz): 4.433, 1.379, 1.127

16
CC(=O)CO[SiH2]N C3H9NO2Si
H 1.835 2.598 -0.401
H -1.444 1.003 -0.919
H 1.501 -2.217 0.690
C 0.444 1.035 0.022
O -1.317 -0.604 0.376
H -0.221 -1.485 -1.698
H 0.743 2.913 0.959
O 1.266 0.147 0.039
Si -0.618 -1.919 -0.345
H -1.696 -2.920 -0.401
H -1.513 1.371 0.798
H 0.467 -3.478 1.074
C 0.816 2.489 -0.044
H 0.128 3.041 -0.683
C -1.037 0.720 0.061
N 0.645 -2.695 0.472

CC(=O)CO[SiH2]N(C)C, C5H13NO2Si:

Vibrational wavenumbers, cm⁻¹: 37, 47, 76, 93, 99, 134, 187, 223, 238, 270, 294, 326, 382, 399, 454, 605, 667, 688, 775, 823, 841, 875, 942, 955, 978, 1042, 1098, 1099, 1130, 1180, 1184, 1231, 1248, 1297, 1347, 1391, 1411, 1454, 1472, 1480, 1482, 1487, 1487, 1497, 1514, 1536, 1790, 2246, 2261, 2982, 2992, 3002, 3044, 3046, 3054, 3058, 3107, 3116, 3138, 3165
Zero-point energy: 113.6 kcal/mol
Entropy at 298.15 K (vibrations below 60 cm^-1 counted as 60): 458.2 J/(mol K)
Rotational constants (GHz): 2.498, 0.817, 0.681

22
CC(=O)CO[SiH2]N(C)C C5H13NO2Si
C -1.762 2.774 -1.324
H -0.035 -1.800 -1.497
H -0.262 2.825 0.933
O -1.104 0.502 -0.990
H -0.295 -2.433 2.165
O 0.734 1.062 0.944
H 1.426 -2.095 2.401
H -2.356 2.389 -2.146
H 0.903 2.650 -0.368
H -1.128 3.591 -1.667
C -0.932 1.670 -0.728
H 0.922 -3.559 1.550
Si 1.499 -0.271 0.329
H -1.201 -2.227 -0.249
C -0.155 -2.325 -0.553
H 2.696 -0.368 1.182
H 1.807 0.008 -1.087
C 0.160 2.105 0.229
N 0.752 -1.786 0.442
H 0.060 -3.385 -0.712
C 0.695 -2.501 1.702
H -2.424 3.176 -0.556

CC(=O)CO[SiH2]c1ccc(N)cc1, C9H13NO2Si:

Vibrational wavenumbers, cm⁻¹: 23, 36, 56, 75, 90, 93, 145, 193, 223, 281, 306, 330, 380, 384, 406, 432, 458, 520, 604, 611, 633, 647, 659, 733, 748, 771, 830, 830, 839, 844, 867, 909, 964, 980, 987, 994, 1035, 1088, 1096, 1144, 1144, 1182, 1209, 1246, 1296, 1305, 1312, 1362, 1391, 1409, 1448, 1471, 1479, 1487, 1545, 1614, 1647, 1669, 1786, 2242, 2274, 2989, 3045, 3060, 3119, 3155, 3164, 3167, 3175, 3187, 3571, 3676
Zero-point energy: 128.8 kcal/mol
Entropy at 298.15 K (vibrations below 60 cm^-1 counted as 60): 499.1 J/(mol K)
Rotational constants (GHz): 1.107, 0.459, 0.387

26
CC(=O)CO[SiH2]c1ccc(N)cc1 C9H13NO2Si
H -2.289 0.089 -1.558
H -0.412 -0.357 -3.619
H -3.311 1.387 0.250
H 1.592 1.434 -0.334
C 0.515 1.421 -0.221
Si 0.485 -0.380 -2.446
C -2.236 1.398 0.120
C -0.060 2.167 0.797
H -2.986 3.106 1.906
H 1.804 0.141 -2.837
H 1.108 -1.912 2.117
O 2.446 -1.028 -0.366
H -1.479 3.640 2.371
H 0.563 2.754 1.460
C -1.648 0.662 -0.898
C -0.260 0.648 -1.095
N -2.021 2.859 2.041
H 0.722 -3.552 -0.768
C 1.727 -1.887 0.091
H 1.691 -3.474 1.551
C 1.863 -2.400 1.498
H 2.847 -2.154 1.885
O 0.527 -1.978 -2.027
C -1.445 2.162 0.981
H -0.336 -2.277 -0.173
C 0.593 -2.468 -0.726

CC(=O)CO[SiH2]c1cccs1, C7H10O2SSi:

Vibrational wavenumbers, cm⁻¹: 25, 38, 69, 76, 90, 107, 172, 186, 257, 323, 399, 428, 456, 502, 584, 595, 614, 678, 726, 745, 770, 778, 832, 860, 866, 871, 906, 930, 983, 993, 1024, 1079, 1096, 1106, 1182, 1247, 1248, 1295, 1360, 1391, 1409, 1444, 1472, 1479, 1488, 1537, 1786, 2259, 2290, 2991, 3045, 3064, 3119, 3164, 3209, 3223, 3249
Zero-point energy: 97.4 kcal/mol
Entropy at 298.15 K (vibrations below 60 cm^-1 counted as 60): 468.5 J/(mol K)
Rotational constants (GHz): 1.265, 0.629, 0.518

21
CC(=O)CO[SiH2]c1cccs1 C7H10O2SSi
C -1.312 0.121 -0.962
S -2.641 -0.888 -0.537
C -3.236 0.221 0.615
O 1.772 0.959 -0.401
H 1.420 0.054 2.373
H 2.907 -0.818 2.016
H 0.511 0.773 -2.882
H 0.671 -1.764 0.448
H 2.320 -2.059 -0.094
Si -0.059 -0.406 -2.220
H -2.655 2.173 1.337
H 2.866 0.964 1.909
C 1.466 -1.387 -0.208
H -0.612 2.058 -0.316
C 1.863 -0.019 0.306
C -1.356 1.281 -0.218
H -0.728 -1.261 -3.218
O 1.074 -1.393 -1.545
C 2.309 0.048 1.740
C -2.452 1.341 0.680
H -4.128 0.001 1.177